## Bonds broken and formed (calculated, isolated molecules, 298.15 K, bond dissociation enthalpies in kcal/mol, ±0.6 kcal/mol)

O=C(O)c1c[nH]c(C(F)(F)F)n1 + OO -> O=C(O)O + Oc1c[nH]c(C(F)(F)F)n1
Broken: C-C in O=C(O)c1c[nH]c(C(F)(F)F)n1 111.9, O-O in OO 50.1
Formed: C-O in O=C(O)O 111.2, C-O in Oc1c[nH]c(C(F)(F)F)n1 117.9
ΔH = 162.0 - 229.1 = -67.1 kcal/mol